Electron affinities of radicals, computed (isolated molecules, 298.15 K, ±2 kJ/mol)

| radical | anion | electron affinity (kJ/mol) |
| --- | --- | --- |
| NC(=O)[CH]CCCC1CC1 | NC(=O)[CH-]CCCC1CC1 | 144 |
| [NH]C(=O)CCCCC1CC1 | [NH-]C(=O)CCCCC1CC1 | 278 |